Computed conformers (isolated molecules, atoms numbered as in the SMILES, hydrogens last, machine-learned potential, ±0.4 kJ/mol)

Cc1cc2c(o1)CNC[C@@H](OC[C@H]1N[C@@H](C(N)=O)CS1)CC2:

| conformer | shape | ΔE (kJ/mol) |
| --- | --- | --- |
| 1 | C9-C10-O11-C12 -87°; C10-O11-C12-C13 -174°; O11-C12-C13-N14 -67°; N14-C15-C16-N17 -29°; C15-C16-N17-H38 163°; hydrogen bond N8-H···O18 2.16 Å; hydrogen bond N17-H···N8 2.24 Å | 0.0 |
| 2 | C9-C10-O11-C12 -162°; C10-O11-C12-C13 -178°; O11-C12-C13-N14 -50°; N14-C15-C16-N17 -23°; C15-C16-N17-H38 -5°; hydrogen bond N14-H···O11 2.18 Å | 14.3 |
| 3 | C9-C10-O11-C12 -120°; C10-O11-C12-C13 75°; O11-C12-C13-N14 56°; N14-C15-C16-N17 -26°; C15-C16-N17-H38 175° | 15.2 |
| 4 | C9-C10-O11-C12 -70°; C10-O11-C12-C13 -72°; O11-C12-C13-N14 -34°; N14-C15-C16-N17 -140°; C15-C16-N17-H38 13°; hydrogen bond N14-H···O11 2.16 Å | 17.1 |
| 5 | C9-C10-O11-C12 -164°; C10-O11-C12-C13 159°; O11-C12-C13-N14 176°; N14-C15-C16-N17 20°; C15-C16-N17-H38 3° | 22.1 |

C=CCSCc1ccc(C)cc1:

| conformer | shape | ΔE (kJ/mol) |
| --- | --- | --- |
| 1 | C1-C2-C3-S4 -119°; C2-C3-S4-C5 66°; C3-S4-C5-C6 61°; S4-C5-C6-C7 56° | 0.0 |
| 2 | C1-C2-C3-S4 115°; C2-C3-S4-C5 -67°; C3-S4-C5-C6 178°; S4-C5-C6-C7 88° | 6.8 |
| 3 | C1-C2-C3-S4 -116°; C2-C3-S4-C5 -70°; C3-S4-C5-C6 -57°; S4-C5-C6-C7 112° | 8.4 |
| 4 | C1-C2-C3-S4 113°; C2-C3-S4-C5 171°; C3-S4-C5-C6 60°; S4-C5-C6-C7 67° | 8.9 |
| 5 | C1-C2-C3-S4 117°; C2-C3-S4-C5 170°; C3-S4-C5-C6 62°; S4-C5-C6-C7 -113° | 9.0 |

O=C[C@@H](F)/C=C/Oc1ccccc1:

| conformer | shape | ΔE (kJ/mol) |
| --- | --- | --- |
| 1 | O1-C2-C3-F4 149°; C2-C3-C5-C6 124°; C5-C6-O7-C8 -1°; C6-O7-C8-C9 -86° | 0.0 |
| 2 | O1-C2-C3-F4 152°; C2-C3-C5-C6 121°; C5-C6-O7-C8 156°; C6-O7-C8-C9 -32° | 0.3 |
| 3 | O1-C2-C3-F4 153°; C2-C3-C5-C6 -109°; C5-C6-O7-C8 155°; C6-O7-C8-C9 152° | 0.9 |
| 4 | O1-C2-C3-F4 -175°; C2-C3-C5-C6 127°; C5-C6-O7-C8 2°; C6-O7-C8-C9 -95° | 1.1 |
| 5 | O1-C2-C3-F4 169°; C2-C3-C5-C6 5°; C5-C6-O7-C8 -156°; C6-O7-C8-C9 -153° | 3.5 |